Calculated reaction enthalpies from bond strengths (gas phase, 298.15 K, bond dissociation enthalpies in kcal/mol, machine-learned potential, ±0.5 kcal/mol)

CC(C)C(N)(O)CCCO + F (hydrogen fluoride) -> OCF + CCC(N)(O)C(C)C
Broken: C-C in CC(C)C(N)(O)CCCO 87.8, F-H in F (hydrogen fluoride) 136.3
Formed: C-F in OCF 116.6, C-H in CCC(N)(O)C(C)C 101.1
ΔH = 224.1 - 217.7 = 6.4 kcal/mol